# Computed conformers of S[C@H]1C[C@@H](c2ccccc2)CO1 (isolated molecules, atoms numbered as in the SMILES, hydrogens last, machine-learned potential, ±0.1 kcal/mol)

conformer: shape | relative energy (kcal/mol)
1: H13-S1-C2-C3 177°; C3-C4-C5-C6 -6° | 0.00
2: H13-S1-C2-C3 50°; C3-C4-C5-C6 -124° | 0.57
3: H13-S1-C2-C3 -48°; C3-C4-C5-C6 -81° | 0.74
4: H13-S1-C2-C3 173°; C3-C4-C5-C6 -90° | 1.15
5: H13-S1-C2-C3 -49°; C3-C4-C5-C6 167° | 1.30